Bond dissociation enthalpy by substituent (computed, gas phase, 298.15 K, from a machine-learned potential, ±0.5 kcal/mol)

substituent     molecule                    product                             bond dissociation enthalpy (kcal/mol)
H               O=C(O)CNC(F)F               O=C(O)[CH]NC(F)F + [H]              84.1
vinyl           C=CC(NC(F)F)C(=O)O          C=C[C](NC(F)F)C(=O)O + [H]          74.7
silyl           O=C(O)C([SiH3])NC(F)F       O=C(O)[C]([SiH3])NC(F)F + [H]       82.8
phenyl          O=C(O)C(NC(F)F)c1ccccc1     O=C(O)[C](NC(F)F)c1ccccc1 + [H]     78.9
chloro          O=C(O)C(Cl)NC(F)F           O=C(O)[C](Cl)NC(F)F + [H]           85.3
benzyl          O=C(O)C(Cc1ccccc1)NC(F)F    O=C(O)[C](Cc1ccccc1)NC(F)F + [H]    82.6
trimethylsilyl  C[Si](C)(C)C(NC(F)F)C(=O)O  C[Si](C)(C)[C](NC(F)F)C(=O)O + [H]  84.8
2-oxopropyl     CC(=O)CC(NC(F)F)C(=O)O      CC(=O)C[C](NC(F)F)C(=O)O + [H]      83.0

substituent  molecule               product                        bond dissociation enthalpy (kcal/mol)
carboxy      O=C(O)C(O)C(=O)OCCO    O=C(O)[C](O)C(=O)OCCO + [H]    83.1
vinyl        C=CC(O)C(=O)OCCO       C=C[C](O)C(=O)OCCO + [H]       72.3
aminomethyl  NCC(O)C(=O)OCCO        NC[C](O)C(=O)OCCO + [H]        87.4
tert-butyl   CC(C)(C)C(O)C(=O)OCCO  CC(C)(C)[C](O)C(=O)OCCO + [H]  84.5
bromo        O=C(OCCO)C(O)Br        O=C(OCCO)[C](O)Br + [H]        90.8
acetamido    CC(=O)NC(O)C(=O)OCCO   CC(=O)N[C](O)C(=O)OCCO + [H]   80.6
acetyl       CC(=O)C(O)C(=O)OCCO    CC(=O)[C](O)C(=O)OCCO + [H]    78.8
chloro       O=C(OCCO)C(O)Cl        O=C(OCCO)[C](O)Cl + [H]        89.6

substituent      molecule             product                       bond dissociation enthalpy (kcal/mol)
acetamido        CC(=O)NC(C)CCC(C)C   CC(=O)NC(C)[CH]CC(C)C + [H]   99.3
chloro           CC(C)CCC(C)Cl        CC(Cl)[CH]CC(C)C + [H]        97.4
cyano            CC(C)CCC(C)C#N       CC(C#N)[CH]CC(C)C + [H]       99.6
hydroxy          CC(C)CCC(C)O         CC(O)[CH]CC(C)C + [H]         98.9
aminomethyl      CC(C)CCC(C)CN        CC(C)C[CH]C(C)CN + [H]        97.9
acetoxy          CC(=O)OC(C)CCC(C)C   CC(=O)OC(C)[CH]CC(C)C + [H]   99.4
trifluoromethyl  CC(C)CCC(C)C(F)(F)F  CC(C)C[CH]C(C)C(F)(F)F + [H]  99.1
acetyl           CC(=O)C(C)CCC(C)C    CC(=O)C(C)[CH]CC(C)C + [H]    98.3